Calculated conformers (isolated molecules, atoms numbered as in the SMILES, hydrogens last, from a machine-learned potential, ±0.4 kJ/mol)

C#CCCC(=O)OC(=O)CB(O)O:

{"conformer": "1", "shape": "C2-C3-C4-C5 -179°; C3-C4-C5-O6 6°; C4-C5-O7-C8 82°; C5-O7-C8-O9 0°; O7-C8-C10-B11 145°; hydrogen bond O12-H···O9 1.97 Å", "relative_energy_kj_per_mol": 0.0}
{"conformer": "2", "shape": "C2-C3-C4-C5 67°; C3-C4-C5-O6 29°; C4-C5-O7-C8 175°; C5-O7-C8-O9 124°; O7-C8-C10-B11 123°; hydrogen bond O13-H···O9 2.16 Å", "relative_energy_kj_per_mol": 2.2}
{"conformer": "3", "shape": "C2-C3-C4-C5 65°; C3-C4-C5-O6 36°; C4-C5-O7-C8 173°; C5-O7-C8-O9 126°; O7-C8-C10-B11 123°; hydrogen bond O13-H···O9 2.15 Å", "relative_energy_kj_per_mol": 2.2}

C#CCCC(=O)OC(=O)CC#C:

{"conformer": "1", "shape": "C2-C3-C4-C5 -70°; C3-C4-C5-O6 -16°; C4-C5-O7-C8 163°; C5-O7-C8-O9 141°; O7-C8-C10-C11 -36°", "relative_energy_kj_per_mol": 0.0}
{"conformer": "2", "shape": "C2-C3-C4-C5 -54°; C3-C4-C5-O6 133°; C4-C5-O7-C8 167°; C5-O7-C8-O9 143°; O7-C8-C10-C11 -158°", "relative_energy_kj_per_mol": 4.1}
{"conformer": "3", "shape": "C2-C3-C4-C5 179°; C3-C4-C5-O6 -15°; C4-C5-O7-C8 45°; C5-O7-C8-O9 15°; O7-C8-C10-C11 71°", "relative_energy_kj_per_mol": 4.2}
{"conformer": "4", "shape": "C2-C3-C4-C5 69°; C3-C4-C5-O6 26°; C4-C5-O7-C8 -39°; C5-O7-C8-O9 -10°; O7-C8-C10-C11 179°", "relative_energy_kj_per_mol": 5.0}
{"conformer": "5", "shape": "C2-C3-C4-C5 179°; C3-C4-C5-O6 -2°; C4-C5-O7-C8 173°; C5-O7-C8-O9 141°; O7-C8-C10-C11 -154°", "relative_energy_kj_per_mol": 5.6}

C#CCCC(=O)OC(=O)CC#CC:

{"conformer": "1", "shape": "C2-C3-C4-C5 176°; C3-C4-C5-O6 2°; C4-C5-O7-C8 156°; C5-O7-C8-O9 142°; O7-C8-C10-C11 -31°", "relative_energy_kj_per_mol": 0.0}
{"conformer": "2", "shape": "C2-C3-C4-C5 71°; C3-C4-C5-O6 -104°; C4-C5-O7-C8 -170°; C5-O7-C8-O9 -134°; O7-C8-C10-C11 41°", "relative_energy_kj_per_mol": 4.9}
{"conformer": "3", "shape": "C2-C3-C4-C5 -180°; C3-C4-C5-O6 129°; C4-C5-O7-C8 -161°; C5-O7-C8-O9 -140°; O7-C8-C10-C11 33°", "relative_energy_kj_per_mol": 6.2}
{"conformer": "4", "shape": "C2-C3-C4-C5 -75°; C3-C4-C5-O6 -96°; C4-C5-O7-C8 -168°; C5-O7-C8-O9 -141°; O7-C8-C10-C11 37°", "relative_energy_kj_per_mol": 7.2}
{"conformer": "5", "shape": "C2-C3-C4-C5 179°; C3-C4-C5-O6 -16°; C4-C5-O7-C8 36°; C5-O7-C8-O9 18°; O7-C8-C10-C11 63°", "relative_energy_kj_per_mol": 8.0}